# Computed geometry (isolated molecules, Å, at the energy minimum)

29
C9H7F3N6O2S2
C -0.0102 1.8565 -1.7126
H -2.8528 -3.8619 0.9954
F 0.9092 -0.8585 -2.7774
F -0.8875 -2.0311 -2.9861
C -0.2436 -1.4058 -0.8242
C 0.6214 1.0379 -0.6306
N -0.5771 -0.3981 1.0771
C -2.1815 -3.9932 1.8377
C -0.8035 0.5544 2.0791
F 0.8899 -2.9311 -2.1831
C 2.3386 2.5098 -0.2225
N 3.5733 2.5717 -0.6781
O -1.0231 0.2654 3.2191
N 1.7321 3.6964 0.1249
C 0.1695 -1.8139 -2.1966
H -0.4129 1.2097 -2.4874
H 0.6947 2.5577 -2.1509
H -2.6794 -4.5388 2.6355
O -0.7807 1.7878 1.5724
H -0.8374 2.4187 -1.2765
S 3.9589 4.1407 -0.6804
C -1.0100 -1.7172 1.1443
N -0.8197 -2.3364 0.0110
N 2.5258 4.6986 -0.0776
H -1.2896 -4.5228 1.5193
H -0.8701 2.4016 2.3115
N 1.6910 1.3046 0.0121
S -1.7469 -2.4012 2.5591
C -0.0782 -0.2013 -0.2147

Structure: CSc1nc(C(F)(F)F)c(/C(C)=N/c2nnsn2)n1C(=O)O

29
C9H7F3N6O2S2
O -3.1166 0.4281 -0.8913
C -0.0033 -1.8069 2.0778
C 0.0501 0.4888 2.0026
H -0.5258 0.2768 -5.2484
H 0.4761 -0.6911 -4.1351
C 1.2271 0.2691 -0.2977
N -0.8414 -3.3172 0.7080
F 3.4454 0.9465 -0.5802
C -0.4313 0.3574 -1.6436
H -3.9983 0.5205 -0.5102
F 2.8272 0.3326 1.3934
N 0.8645 0.2147 -1.6266
C 0.1555 0.4527 0.5152
C -2.2521 0.6289 0.1003
N -0.9343 0.5249 -0.3544
N -0.9570 -2.0982 1.1273
H -0.7245 2.4493 2.2634
C 0.0723 1.8247 2.6632
F 3.0947 -1.1327 -0.1666
N 0.0334 -0.5723 2.7131
O -2.5356 0.8794 1.2361
S -1.3990 0.3884 -3.0890
H 0.6415 1.0768 -4.1614
C 2.6563 0.1035 0.0862
C -0.0500 0.2480 -4.2711
H -0.0508 1.7050 3.7349
N 0.8294 -2.7739 2.4092
S 0.4221 -4.0369 1.4926
H 1.0246 2.3128 2.4523

Structure: CSc1nc(C(F)(F)F)c(/C(C)=N\c2nnsn2)n1C(=O)O